Geometry and vibrations (calculated, isolated molecules, Å, at the energy minimum)

C[C@]1(NN)Cc2nncc(NS(=O)(=O)[C@@H]3CCc4[nH]ccc43)c2C1, C15H20N6O2S

44
C[C@]1(NN)Cc2nncc(NS(=O)(=O)[C@@H]3CCc4[nH]ccc43)c2C1 C15H20N6O2S
N -0.458 0.334 -1.958
H -0.412 -2.977 -1.284
H -0.600 -5.104 1.711
H -1.041 3.004 -0.563
C 2.214 3.963 -0.942
N -3.607 -0.920 0.509
H 0.821 -4.623 0.777
C 2.271 1.178 1.509
H -2.758 -3.755 0.455
C 0.986 1.151 1.013
H 3.917 2.442 1.082
H -0.678 -5.063 -0.059
C -0.265 -4.572 0.822
N -3.696 0.230 -0.170
C -0.020 2.846 -0.907
H 2.742 0.581 2.269
H 0.308 4.942 -0.590
H 1.513 -1.419 1.661
S -0.170 1.893 -2.424
H 2.666 4.865 -0.530
C -0.717 -3.128 0.884
N 1.260 -2.343 1.995
C -2.708 0.628 -0.964
C -2.508 -1.638 0.343
N 2.962 2.203 0.895
H 1.639 -2.458 2.924
C -2.245 -2.963 1.003
H -2.884 1.556 -1.489
H 2.765 3.678 -1.839
H 0.405 -0.182 -1.859
C 0.910 2.215 0.070
C 0.709 4.177 -1.252
C -1.425 -1.282 -0.461
C 2.126 2.833 0.027
H 0.200 0.481 1.322
O 1.109 1.830 -3.056
H 0.663 -1.942 -0.354
H 0.533 4.494 -2.278
H -0.610 -1.609 2.246
O -1.318 2.373 -3.120
C -0.356 -2.332 -0.403
H -2.579 -2.999 2.039
C -1.510 -0.089 -1.144
N -0.155 -2.503 2.089

Frequencies (harmonic, cm-1): 28, 42, 48, 72, 83, 95, 109, 116, 162, 182, 199, 228, 235, 238, 258, 262, 288, 290, 303, 323, 329, 342, 365, 394, 433, 446, 494, 498, 504, 522, 540, 551, 575, 586, 619, 632, 644, 657, 670, 702, 719, 736, 756, 760, 773, 804, 815, 848, 856, 876, 885, 895, 912, 918, 938, 942, 955, 980, 998, 1010, 1042, 1047, 1065, 1068, 1082, 1101, 1144, 1153, 1157, 1169, 1175, 1187, 1202, 1203, 1236, 1242, 1245, 1268, 1275, 1276, 1304, 1315, 1318, 1340, 1343, 1348, 1364, 1376, 1408, 1410, 1453, 1454, 1468, 1475, 1486, 1490, 1492, 1498, 1503, 1506, 1518, 1538, 1600, 1621, 1647, 1681, 3031, 3043, 3053, 3056, 3074, 3077, 3097, 3101, 3116, 3122, 3131, 3134, 3209, 3233, 3263, 3456, 3474, 3578, 3584, 3684
Zero-point energy: 940.6 kJ/mol
Entropy at 298.15 K (vibrations below 60 cm^-1 counted as 60): 623.0 J/(mol K)
Rotational constants (GHz): 0.359, 0.180, 0.141

CO[P@](C)(=O)OCCC(=O)O, C5H11O5P

22
CO[P@](C)(=O)OCCC(=O)O C5H11O5P
C 1.920 0.570 -1.007
O 1.117 2.408 -2.303
C 1.049 -0.620 -1.381
H 2.267 0.484 0.020
H 0.722 -2.679 1.158
H -2.346 1.184 -0.362
H -0.988 -2.989 0.776
H -2.040 1.618 1.338
O 0.583 2.400 -0.150
C -0.302 -2.355 1.332
H 1.563 -1.553 -1.143
H 0.630 1.766 0.595
H -0.514 -2.423 2.396
H -3.586 0.861 0.877
H 0.832 -0.600 -2.445
O -0.246 -0.619 -0.753
C -2.522 0.905 0.674
C 1.179 1.877 -1.227
P -0.469 -0.664 0.815
O -2.013 -0.420 0.922
O 0.386 0.285 1.549
H 2.776 0.566 -1.679

Frequencies (harmonic, cm-1): 37, 61, 88, 109, 127, 166, 169, 178, 198, 222, 286, 314, 347, 429, 471, 507, 532, 599, 709, 746, 798, 830, 840, 877, 911, 928, 953, 1001, 1080, 1091, 1114, 1187, 1216, 1220, 1255, 1284, 1299, 1348, 1387, 1415, 1440, 1462, 1466, 1486, 1490, 1511, 1513, 1519, 1829, 3055, 3060, 3065, 3085, 3132, 3150, 3151, 3153, 3165, 3180, 3462
Zero-point energy: 458.8 kJ/mol
Entropy at 298.15 K (vibrations below 60 cm^-1 counted as 60): 468.1 J/(mol K)
Rotational constants (GHz): 1.562, 0.732, 0.614

CO[C@]12CCN[C@H](C(=O)c3ncn[nH]3)[C@H]1CNCS2, C11H17N5O2S

36
CO[C@]12CCN[C@H](C(=O)c3ncn[nH]3)[C@H]1CNCS2 C11H17N5O2S
C 0.292 2.392 -0.465
H 0.047 -3.984 -0.079
C -0.356 -3.566 0.844
H -1.891 -0.377 -2.330
H -1.107 -2.601 -1.560
H 4.714 1.704 -1.380
N 2.432 3.609 -0.470
H 0.989 -0.089 0.427
C -0.825 -0.610 -2.348
H 0.102 -4.071 1.690
C -0.509 -1.714 -1.346
C -0.712 -1.295 0.112
H -0.580 -0.946 -3.354
C 3.788 2.172 -1.099
H -1.301 1.456 1.572
H -3.176 0.071 2.316
S -2.510 -1.261 0.442
H -0.547 -1.064 2.792
H 2.058 4.488 -0.155
O -0.275 3.379 -0.043
H -1.437 -3.715 0.868
H 0.283 1.156 2.256
N -1.164 -0.271 2.681
H -1.477 1.297 -0.694
C -0.560 0.675 1.760
C 1.756 2.472 -0.694
N 3.738 3.442 -0.724
C -0.092 0.079 0.407
C -0.407 1.078 -0.729
H -2.762 -1.574 2.834
N -0.090 0.617 -2.072
O -0.029 -2.193 0.983
H 0.908 0.440 -2.132
C -2.443 -0.730 2.229
H 0.546 -1.991 -1.442
N 2.594 1.527 -1.098

Frequencies (harmonic, cm-1): 36, 48, 56, 64, 111, 120, 129, 164, 198, 203, 210, 228, 251, 305, 312, 325, 335, 383, 404, 426, 433, 469, 532, 557, 580, 588, 627, 653, 671, 693, 705, 714, 788, 824, 851, 874, 886, 906, 918, 943, 963, 979, 1014, 1029, 1042, 1053, 1061, 1112, 1120, 1133, 1140, 1164, 1168, 1182, 1187, 1195, 1208, 1213, 1232, 1256, 1280, 1291, 1306, 1318, 1330, 1336, 1351, 1360, 1377, 1384, 1395, 1402, 1422, 1466, 1481, 1490, 1492, 1499, 1500, 1507, 1523, 1525, 1539, 1568, 1744, 3022, 3025, 3038, 3043, 3049, 3060, 3066, 3083, 3092, 3093, 3103, 3133, 3141, 3278, 3488, 3552, 3655
Zero-point energy: 782.2 kJ/mol
Entropy at 298.15 K (vibrations below 60 cm^-1 counted as 60): 554.4 J/(mol K)
Rotational constants (GHz): 0.656, 0.232, 0.217

CO[C@]12CCN[C@@H](C(=O)c3ncn[nH]3)[C@H]1CNCS2, C11H17N5O2S

36
CO[C@]12CCN[C@@H](C(=O)c3ncn[nH]3)[C@H]1CNCS2 C11H17N5O2S
H -1.991 0.890 -0.980
C 0.727 1.517 -0.352
N -1.230 0.954 1.757
C -0.428 -2.638 1.034
S 1.240 1.968 -2.063
H -0.968 2.842 -0.354
H -1.732 -0.820 -1.220
H 1.982 -4.595 0.637
O -2.415 -1.468 1.348
C -1.212 -1.393 1.203
H 0.470 -0.221 1.707
H -1.989 -4.057 1.136
N -0.945 0.398 -2.690
C -0.358 1.689 -2.910
C 1.031 -4.114 0.775
N 0.880 -2.770 0.874
H -1.066 2.454 -2.590
C -0.036 0.182 -0.340
H -1.233 3.003 2.079
C 2.811 0.398 0.162
H 3.025 0.318 -0.904
C -1.246 0.154 -1.288
H -0.323 -0.322 -3.039
C -0.559 2.246 1.682
H 2.437 -0.558 0.531
H 0.514 3.529 0.303
N -1.011 -3.847 1.027
H 0.312 2.205 2.337
H 0.650 -0.606 -0.657
H -0.150 1.837 -3.967
C -0.103 2.631 0.275
H -2.162 0.984 1.364
C -0.454 -0.095 1.137
O 1.902 1.461 0.427
N -0.093 -4.811 0.864
H 3.723 0.655 0.693

Frequencies (harmonic, cm-1): 34, 57, 65, 110, 127, 138, 152, 164, 190, 197, 212, 233, 282, 293, 298, 327, 349, 362, 377, 405, 436, 498, 515, 535, 566, 590, 638, 686, 690, 693, 712, 766, 769, 798, 826, 855, 892, 908, 912, 926, 952, 974, 983, 993, 1030, 1048, 1064, 1088, 1104, 1116, 1135, 1159, 1164, 1185, 1190, 1192, 1208, 1220, 1229, 1266, 1281, 1286, 1300, 1308, 1311, 1331, 1344, 1368, 1380, 1394, 1400, 1403, 1425, 1471, 1477, 1478, 1489, 1495, 1498, 1503, 1508, 1516, 1529, 1570, 1746, 3027, 3042, 3054, 3055, 3057, 3059, 3064, 3092, 3101, 3103, 3113, 3125, 3145, 3277, 3515, 3537, 3656
Zero-point energy: 781.8 kJ/mol
Entropy at 298.15 K (vibrations below 60 cm^-1 counted as 60): 546.7 J/(mol K)
Rotational constants (GHz): 0.567, 0.249, 0.238